Conformers (calculated, isolated molecules, atoms numbered as in the SMILES, hydrogens last, ±0.4 kJ/mol)

**COc1ccc(/C=C\C=N\C(F)(F)F)cc1**

| conformer | shape | relative energy (kJ/mol) |
| --- | --- | --- |
| 1 | C1-O2-C3-C4 179°; C5-C6-C7-C8 -144°; C7-C8-C9-N10 -172°; C9-N10-C11-F12 119° | 0.00 |
| 2 | C1-O2-C3-C4 0°; C5-C6-C7-C8 -145°; C7-C8-C9-N10 -173°; C9-N10-C11-F12 119° | 0.71 |
| 3 | C1-O2-C3-C4 -179°; C5-C6-C7-C8 -175°; C7-C8-C9-N10 -6°; C9-N10-C11-F12 1° | 15.94 |

**CC(=O)/C=C/C=C\c1ccc(C)cc1**

| conformer | shape | relative energy (kJ/mol) |
| --- | --- | --- |
| 1 | C1-C2-C4-C5 0°; C4-C5-C6-C7 175°; C6-C7-C8-C9 -41° | 0.00 |
| 2 | C1-C2-C4-C5 180°; C4-C5-C6-C7 174°; C6-C7-C8-C9 -37° | 2.20 |
| 3 | C1-C2-C4-C5 178°; C4-C5-C6-C7 -175°; C6-C7-C8-C9 -145° | 2.27 |
| 4 | C1-C2-C4-C5 0°; C4-C5-C6-C7 180°; C6-C7-C8-C9 -89° | 7.20 |

**CC(=O)/C=C\C=C/c1ccc(C)cc1**

| conformer | shape | relative energy (kJ/mol) |
| --- | --- | --- |
| 1 | C1-C2-C4-C5 173°; C4-C5-C6-C7 171°; C6-C7-C8-C9 -39° | 0.00 |
| 2 | C1-C2-C4-C5 -2°; C4-C5-C6-C7 167°; C6-C7-C8-C9 146° | 7.15 |
| 3 | C1-C2-C4-C5 -1°; C4-C5-C6-C7 166°; C6-C7-C8-C9 -37° | 7.33 |
| 4 | C1-C2-C4-C5 3°; C4-C5-C6-C7 -170°; C6-C7-C8-C9 -143° | 7.37 |
| 5 | C1-C2-C4-C5 136°; C4-C5-C6-C7 -53°; C6-C7-C8-C9 -49° | 21.18 |